## Enthalpies of isomers, calculated (isolated molecules, 298.15 K)

### C12H21N (±0.6 kcal/mol)

| isomer | ΔH relative to the lowest isomer listed (kcal/mol) |
| --- | --- |
| CC(C)(C)c1ccc(C(C)(C)C)[nH]1 | 0.0 |
| C1CC[C@@]23CCC[C@@H]2NCC[C@@H]3C1 | 0.6 |
| C=C[C@@H](N/C=C/C(C)(C)C)C1CC1 | 54.2 |

### C5H6BrNO (±0.4 kcal/mol)

| isomer | ΔH relative to the lowest isomer listed (kcal/mol) |
| --- | --- |
| N#CC/C=C(\O)CBr | 0.0 |
| C#CC[C@@H](Br)C(N)=O | 10.3 |
| CCc1cc(Br)on1 | 19.0 |
| N#C[C@@H](CBr)[C@@H]1CO1 | 19.7 |
| C#CC/C(CBr)=N\O | 59.2 |

### C8H15NO3Si (±0.2 kcal/mol)

| isomer | ΔH relative to the lowest isomer listed (kcal/mol) |
| --- | --- |
| C[Si](C)(C)[C@@H](O)/C=C/C(=O)C(N)=O | 0.0 |
| C[Si](C)(C)[C@@H](O)/C=C\C(=O)C(N)=O | 1.5 |

### C13H16F2N4O (±0.9 kcal/mol)

| isomer | ΔH relative to the lowest isomer listed (kcal/mol) |
| --- | --- |
| CCCNCn1nnc(F)c1[C@@H](O)c1ccccc1F | 0.0 |
| O=C(/C=C/c1cc(C(F)F)nnn1)NC1CCCCC1 | 0.6 |

### C7H14O4 (±0.2 kcal/mol)

| isomer | ΔH relative to the lowest isomer listed (kcal/mol) |
| --- | --- |
| OCC[C@@H](O)[C@H](O)C[C@H]1CO1 | 0.0 |
| OCC[C@@H](O)[C@@H](O)C[C@@H]1CO1 | 1.1 |
| OCC[C@@H](O)[C@H](O)C[C@@H]1CO1 | 1.5 |
| OCC[C@@H](O)[C@@H](O)C[C@H]1CO1 | 2.9 |

### C8H12O5 (±0.6 kcal/mol)

| isomer | ΔH relative to the lowest isomer listed (kcal/mol) |
| --- | --- |
| O=C(O)CCC(=O)/C=C(\O)CCO | 0.0 |
| COC[C@@H]1COC(=O)[C@H]1CC(=O)O | 3.5 |
| C=C[C@@H](CO)OC(=O)CCC(=O)O | 7.7 |

### C10H11NO3 (±0.2 kcal/mol)

| isomer | ΔH relative to the lowest isomer listed (kcal/mol) |
| --- | --- |
| Nc1ccc(C/C(O)=C/C(=O)O)cc1 | 0.0 |
| Nc1ccc(C/C(O)=C\C(=O)O)cc1 | 8.1 |

### C6H7F3O3 (±0.5 kcal/mol)

| isomer | ΔH relative to the lowest isomer listed (kcal/mol) |
| --- | --- |
| O=C[C@@H](/C=C\OC(F)(F)F)CO | 0.0 |
| O[C@@H](/C=C/[C@H]1CO1)OC(F)(F)F | 16.7 |